Conformers, calculated (gas phase, atoms numbered as in the SMILES, hydrogens last, machine-learned potential, ±0.4 kJ/mol)

ONc1cccc2cccc(O)c12

| conformer | shape | ΔE (kJ/mol) |
| --- | --- | --- |
| 1 | H14-O1-N2-C3 104°; O1-N2-C3-C4 96°; C10-C11-O12-H22 167° | 0.00 |
| 2 | H14-O1-N2-C3 115°; O1-N2-C3-C4 15°; C10-C11-O12-H22 -173° | 6.15 |
| 3 | H14-O1-N2-C3 -119°; O1-N2-C3-C4 27°; C10-C11-O12-H22 0° | 12.46 |
| 4 | H14-O1-N2-C3 -129°; O1-N2-C3-C4 115°; C10-C11-O12-H22 -142°; hydrogen bond O12-H···O1 1.76 Å | 15.24 |
| 5 | H14-O1-N2-C3 56°; O1-N2-C3-C4 1°; C10-C11-O12-H22 166° | 18.10 |

ONc1cccc2nccnc12

| conformer | shape | ΔE (kJ/mol) |
| --- | --- | --- |
| 1 | H13-O1-N2-C3 123°; O1-N2-C3-C4 -31° | 0.00 |
| 2 | H13-O1-N2-C3 55°; O1-N2-C3-C4 28° | 9.61 |
| 3 | H13-O1-N2-C3 -78°; O1-N2-C3-C4 -129°; hydrogen bond O1-H···N11 2.10 Å | 10.67 |

ONc1cccc2sncc12

| conformer | shape | ΔE (kJ/mol) |
| --- | --- | --- |
| 1 | H12-O1-N2-C3 121°; O1-N2-C3-C4 -19° | 0.00 |
| 2 | H12-O1-N2-C3 133°; O1-N2-C3-C4 133° | 4.69 |
| 3 | H12-O1-N2-C3 52°; O1-N2-C3-C4 -134° | 11.80 |